**Calculated electron affinities of radicals (gas phase, 298.15 K, machine-learned potential, ±1.9 kJ/mol)**

| radical | anion | electron affinity (kJ/mol) |
| --- | --- | --- |
| [CH2]C(=O)C1OCOO1 | [CH2-]C(=O)C1OCOO1 | 224.2 |